Computed effects of one substituent (isolated molecules, 298.15 K, ±0.6 kcal/mol):

Bond dissociation enthalpy

substituent: molecule | product | bond dissociation enthalpy (kcal/mol)
aminomethyl: C=CC(CN)NC(=O)c1ccccc1 | C=CC(CN)NC(=O)c1cc[c]cc1 + [H] | 112.8
hydroxymethyl: C=CC(CO)NC(=O)c1ccccc1 | C=CC(CO)NC(=O)c1cc[c]cc1 + [H] | 112.8
acetyl: C=CC(NC(=O)c1ccccc1)C(C)=O | C=CC(NC(=O)c1cc[c]cc1)C(C)=O + [H] | 112.8
isopropyl: C=CC(NC(=O)c1ccccc1)C(C)C | C=CC(NC(=O)c1cc[c]cc1)C(C)C + [H] | 112.9
H: C=CCNC(=O)c1ccccc1 | C=CCNC(=O)c1cc[c]cc1 + [H] | 112.9
vinyl: C=CC(C=C)NC(=O)c1ccccc1 | C=CC(C=C)NC(=O)c1cc[c]cc1 + [H] | 112.9
methoxy: C=CC(NC(=O)c1ccccc1)OC | C=CC(NC(=O)c1cc[c]cc1)OC + [H] | 112.9
fluoro: C=CC(F)NC(=O)c1ccccc1 | C=CC(F)NC(=O)c1cc[c]cc1 + [H] | 112.9
chloro: C=CC(Cl)NC(=O)c1ccccc1 | C=CC(Cl)NC(=O)c1cc[c]cc1 + [H] | 113.0
bromo: C=CC(Br)NC(=O)c1ccccc1 | C=CC(Br)NC(=O)c1cc[c]cc1 + [H] | 113.0
methylsulfonyl: C=CC(NC(=O)c1ccccc1)S(C)(=O)=O | C=CC(NC(=O)c1cc[c]cc1)S(C)(=O)=O + [H] | 113.0
carboxy: C=CC(NC(=O)c1ccccc1)C(=O)O | C=CC(NC(=O)c1cc[c]cc1)C(=O)O + [H] | 113.5

substituent: molecule | product | bond dissociation enthalpy (kcal/mol)
trimethylsilyl: CC(N)C[Si](C)(C)C | C[CH]C[Si](C)(C)C + [NH2] | 84.2
chloro: CC(N)CCl | C[CH]CCl + [NH2] | 85.7
methyl: CCC(C)N | C[CH]CC + [NH2] | 85.9
trifluoromethyl: CC(N)CC(F)(F)F | C[CH]CC(F)(F)F + [NH2] | 86.1
methoxymethyl: COCCC(C)N | C[CH]CCOC + [NH2] | 86.3
vinyl: C=CCC(C)N | C=CC[CH]C + [NH2] | 86.8
cyanomethyl: CC(N)CCC#N | C[CH]CCC#N + [NH2] | 87.1
acetoxy: CC(=O)OCC(C)N | C[CH]COC(C)=O + [NH2] | 87.2
2-hydroxyethyl: CC(N)CCCO | C[CH]CCCO + [NH2] | 87.6
amino: CC(N)CN | C[CH]CN + [NH2] | 87.8
methoxy: COCC(C)N | C[CH]COC + [NH2] | 87.9
cyano: CC(N)CC#N | C[CH]CC#N + [NH2] | 88.1

Hydrolysis of the C(=O)-N bond with O

substituent: molecule | product | reaction enthalpy (kcal/mol)
chloro: O=C(NC[N+](=O)[O-])OCCl | NC[N+](=O)[O-] + O=C(O)OCCl | 5.4
amino: NCOC(=O)NC[N+](=O)[O-] | NCOC(=O)O + NC[N+](=O)[O-] | 6.5
hydroxymethyl: O=C(NC[N+](=O)[O-])OCCO | NC[N+](=O)[O-] + O=C(O)OCCO | 6.7
ethyl: CCCOC(=O)NC[N+](=O)[O-] | CCCOC(=O)O + NC[N+](=O)[O-] | 6.8
methyl: CCOC(=O)NC[N+](=O)[O-] | CCOC(=O)O + NC[N+](=O)[O-] | 6.8
methoxy: COCOC(=O)NC[N+](=O)[O-] | COCOC(=O)O + NC[N+](=O)[O-] | 6.8
cyclopropyl: O=C(NC[N+](=O)[O-])OCC1CC1 | NC[N+](=O)[O-] + O=C(O)OCC1CC1 | 6.9
phenyl: O=C(NC[N+](=O)[O-])OCc1ccccc1 | NC[N+](=O)[O-] + O=C(O)OCc1ccccc1 | 7.0
benzyl: O=C(NC[N+](=O)[O-])OCCc1ccccc1 | NC[N+](=O)[O-] + O=C(O)OCCc1ccccc1 | 7.0
bromo: O=C(NC[N+](=O)[O-])OCBr | NC[N+](=O)[O-] + O=C(O)OCBr | 7.0
methoxycarbonyl: COC(=O)COC(=O)NC[N+](=O)[O-] | COC(=O)COC(=O)O + NC[N+](=O)[O-] | 7.1
acetyl: CC(=O)COC(=O)NC[N+](=O)[O-] | CC(=O)COC(=O)O + NC[N+](=O)[O-] | 7.3